# Reaction enthalpies from bond strengths, computed (gas phase, 298.15 K, bond dissociation enthalpies in kJ/mol, machine-learned potential, ±2 kJ/mol)

CC(=O)SCc1ccc(F)cc1 + bromine (BrBr) -> CC(=O)SCBr + Fc1ccc(Br)cc1; broken C-C in CC(=O)SCc1ccc(F)cc1 410.5, Br-Br in bromine (BrBr) 192.5; formed C-Br in CC(=O)SCBr 259.7, C-Br in Fc1ccc(Br)cc1 343.9; ΔH 603.0 - 603.6 = -0.6 kJ/mol

CSc1nc2ccc(Cl)cc2[nH]1 + hydrogen chloride (Cl) -> chlorine (ClCl) + CSc1nc2ccccc2[nH]1; broken Cl-C in CSc1nc2ccc(Cl)cc2[nH]1 406.2, Cl-H in hydrogen chloride (Cl) 431.1; formed Cl-Cl in chlorine (ClCl) 242.0, C-H in CSc1nc2ccccc2[nH]1 473.4; ΔH 837.3 - 715.4 = 121.9 kJ/mol

O=[N+]([O-])c1ccc(C2=NCCO2)cc1 + chloromethane (CCl) -> CC1=NCCO1 + O=[N+]([O-])c1ccc(Cl)cc1; broken C-C in O=[N+]([O-])c1ccc(C2=NCCO2)cc1 516.1, C-Cl in chloromethane (CCl) 349.7; formed C-C in CC1=NCCO1 458.6, C-Cl in O=[N+]([O-])c1ccc(Cl)cc1 404.5; ΔH 865.8 - 863.1 = 2.7 kJ/mol

NCNC(=O)C(N)CO + ammonia (N) -> hydroxylamine (NO) + CC(N)C(=O)NCN; broken O-C in NCNC(=O)C(N)CO 407.9, N-H in ammonia (N) 448.6; formed O-N in hydroxylamine (NO) 265.9, C-H in CC(N)C(=O)NCN 427.9; ΔH 856.5 - 693.8 = 162.7 kJ/mol

CCC1OC1C(F)F + hydrogen chloride (Cl) -> CCC1OC1Cl + FCF; broken C-C in CCC1OC1C(F)F 413.5, Cl-H in hydrogen chloride (Cl) 431.1; formed C-Cl in CCC1OC1Cl 374.2, C-H in FCF 425.1; ΔH 844.6 - 799.3 = 45.3 kJ/mol

N#CC1CCC(O)C1 + ammonia (N) -> N#CN + hydroxycyclopentane (OC1CCCC1); broken C-C in N#CC1CCC(O)C1 494.7, N-H in ammonia (N) 448.6; formed C-N in N#CN 489.3, C-H in hydroxycyclopentane (OC1CCCC1) 404.1; ΔH 943.3 - 893.4 = 49.9 kJ/mol